Geometry and vibrations (computed, isolated molecules, Å, at the energy minimum):

CC(C)[C@@H]1CS[C@H](Cl)N1, C6H12ClNS:

21
CC(C)[C@@H]1CS[C@H](Cl)N1
H -0.1570 1.2358 -1.1669
H -2.3869 -0.1931 1.5022
N 1.2099 1.1870 0.3830
C 1.3208 -0.3067 -1.4022
C -1.5628 0.4058 1.1162
C 2.1794 0.3542 0.9738
C -1.7112 -0.9102 -0.9944
S 2.6085 -0.8853 -0.2563
H -0.9490 0.6984 1.9657
Cl 1.6310 -0.4729 2.5575
H 0.7388 1.7821 1.0478
H -2.1801 -0.0789 -1.5257
H 3.0453 0.9050 1.3188
H 0.8719 -1.1710 -1.8820
H -2.5054 -1.5071 -0.5479
C -0.7686 -0.3891 0.0863
H 1.7741 0.3351 -2.1533
C 0.3304 0.4780 -0.5462
H -0.2935 -1.2358 0.5880
H -1.2045 -1.5352 -1.7280
H -1.9911 1.3039 0.6636

Frequencies (harmonic, cm-1): 81, 82, 112, 197, 227, 235, 254, 299, 361, 394, 418, 446, 560, 591, 636, 680, 735, 799, 865, 911, 928, 934, 975, 1012, 1052, 1113, 1143, 1165, 1191, 1216, 1228, 1261, 1288, 1314, 1349, 1364, 1400, 1406, 1424, 1456, 1486, 1494, 1505, 1512, 1526, 3024, 3027, 3029, 3054, 3087, 3100, 3106, 3118, 3126, 3150, 3154, 3580
Zero-point energy: 111.8 kcal/mol
Entropy at 298.15 K (vibrations below 60 cm^-1 counted as 60): 412.4 J/(mol K)
Rotational constants (GHz): 1.491, 1.028, 0.747

C=CS[C@@H](C=C)OC(C)=O, C7H10O2S:

20
C=CS[C@@H](C=C)OC(C)=O
H -2.6515 1.2949 -0.7922
H -1.3431 -0.4829 -2.9230
H 2.7157 -2.8995 1.4181
C 1.6966 -2.8207 1.0694
O 1.6726 1.2456 0.1283
S -0.2210 -1.8983 -0.6063
C 1.3867 -1.9680 0.0926
H 2.1276 -1.3143 -0.3493
H 1.0799 2.5852 2.2309
H 0.9509 -3.4583 1.5234
H -3.3175 0.8636 -2.4663
C -2.5326 0.7748 -1.7305
C 0.5787 1.2921 0.6259
H -0.1169 1.3276 2.6273
C -1.4504 0.0443 -1.9838
C 0.2163 2.0374 1.8727
H -0.6077 2.7176 1.6701
C -0.3102 -0.1415 -1.0361
O -0.5101 0.6619 0.1253
H 0.6360 0.1386 -1.4965

Frequencies (harmonic, cm-1): 31, 52, 58, 71, 99, 112, 169, 187, 244, 336, 340, 405, 439, 566, 598, 607, 624, 645, 738, 832, 914, 921, 950, 954, 982, 1014, 1022, 1044, 1053, 1072, 1130, 1256, 1267, 1307, 1320, 1362, 1412, 1420, 1450, 1479, 1487, 1638, 1694, 1803, 3067, 3095, 3142, 3150, 3164, 3180, 3183, 3184, 3246, 3260
Zero-point energy: 98.3 kcal/mol
Entropy at 298.15 K (vibrations below 60 cm^-1 counted as 60): 461.5 J/(mol K)
Rotational constants (GHz): 1.216, 1.033, 0.636

CC(=O)/C(C[C@@H]1CO1)=N\O, C6H9NO3:

19
CC(=O)/C(C[C@@H]1CO1)=N\O
H -1.3936 1.6995 0.6228
H 0.3415 -0.6909 -1.9885
H 2.0774 -0.4848 -2.3427
H 2.4098 0.3134 1.6223
H -0.8855 1.3801 -1.0299
C 1.5082 0.1229 -0.3994
C 0.4605 0.6913 0.4895
O 1.8362 0.7171 2.3137
C 1.2099 -0.0485 -1.8584
C -1.6976 -1.2989 0.9994
O -1.1110 -1.5212 -0.2925
H 0.9876 0.9195 -2.3087
C -0.9258 0.9591 -0.0251
C -1.7864 -0.2829 -0.0432
H -2.7273 -0.1871 -0.5737
H -2.5604 -1.9148 1.2133
N 0.6328 0.9665 1.7449
H -0.9857 -1.1659 1.8034
O 2.6097 -0.1742 0.0527

Frequencies (harmonic, cm-1): 60, 76, 106, 138, 174, 275, 313, 336, 383, 390, 424, 506, 529, 630, 721, 735, 797, 854, 857, 920, 976, 990, 1044, 1053, 1095, 1112, 1167, 1172, 1182, 1234, 1298, 1321, 1371, 1400, 1443, 1468, 1487, 1489, 1506, 1535, 1610, 1710, 3051, 3063, 3113, 3123, 3132, 3140, 3171, 3221, 3339
Zero-point energy: 94.7 kcal/mol
Entropy at 298.15 K (vibrations below 60 cm^-1 counted as 60): 410.4 J/(mol K)
Rotational constants (GHz): 1.836, 1.152, 0.891

Nc1ccc([C@@H]2O[C@@H]2C2CC2)cc1, C11H13NO:

26
Nc1ccc([C@@H]2O[C@@H]2C2CC2)cc1
H 4.7231 1.1006 1.3170
H 1.5751 -2.2256 0.4832
C -2.2206 -0.0176 0.0600
C -3.1413 -0.3862 1.1916
H -3.4333 -1.4228 1.2774
C 1.9786 1.4997 -0.4027
O -1.2266 -0.7333 -2.1142
H -4.3061 -0.1250 -0.6795
C 0.9221 0.7712 -0.9328
C 0.7538 -0.5740 -0.6154
H 4.1982 2.4515 0.5092
N 3.9223 1.6449 1.0438
H -3.8980 1.4358 0.1646
C -0.3709 -1.3726 -1.1643
H -2.4720 -1.9417 -0.9095
H 0.2234 1.2404 -1.6113
H -1.4929 0.7567 0.2522
H -0.1159 -2.3963 -1.4233
C -1.7826 -1.1027 -0.8454
C -3.6670 0.3921 0.0208
H 2.0962 2.5443 -0.6608
C 2.8956 0.8976 0.4598
H -3.0097 0.1281 2.1304
H 3.4374 -0.9357 1.4391
C 2.7328 -0.4532 0.7739
C 1.6780 -1.1763 0.2363

Frequencies (harmonic, cm-1): 35, 60, 67, 134, 172, 223, 271, 274, 322, 360, 400, 417, 469, 492, 545, 596, 640, 649, 725, 749, 781, 827, 833, 840, 846, 865, 893, 912, 942, 956, 983, 991, 1033, 1053, 1072, 1080, 1093, 1132, 1140, 1142, 1193, 1203, 1221, 1226, 1232, 1282, 1304, 1333, 1334, 1353, 1415, 1469, 1475, 1496, 1528, 1563, 1634, 1658, 1676, 3098, 3114, 3145, 3149, 3166, 3172, 3183, 3192, 3202, 3232, 3245, 3568, 3670
Zero-point energy: 136.9 kcal/mol
Entropy at 298.15 K (vibrations below 60 cm^-1 counted as 60): 448.2 J/(mol K)
Rotational constants (GHz): 1.665, 0.424, 0.400

O=[N+]([O-])[C@@H](O)/C=C/S, C3H5NO3S:

13
O=[N+]([O-])[C@@H](O)/C=C/S
C -0.6124 1.4849 0.0283
H 0.8712 0.6114 -1.2111
H -1.4385 1.2888 0.6989
C -0.3163 -0.9552 -0.2141
H -0.8905 -1.1810 1.5767
H 0.7244 3.0569 -1.0366
C 0.0535 0.4673 -0.5170
H -0.5530 -1.5123 -1.1189
S -0.3290 3.1861 -0.2218
O -1.3192 -1.1201 0.7115
N 0.9595 -1.6284 0.3068
O 1.0233 -1.8367 1.5080
O 1.8271 -1.8618 -0.5107

Frequencies (harmonic, cm-1): 54, 75, 135, 183, 271, 296, 315, 350, 372, 472, 620, 687, 735, 814, 842, 895, 976, 986, 990, 1191, 1261, 1285, 1313, 1359, 1404, 1417, 1632, 1675, 2703, 3104, 3184, 3192, 3726
Zero-point energy: 55.1 kcal/mol
Entropy at 298.15 K (vibrations below 60 cm^-1 counted as 60): 389.3 J/(mol K)
Rotational constants (GHz): 3.604, 0.806, 0.734

O=[N+]([O-])[C@@H](O)/C=C\S, C3H5NO3S:

13
O=[N+]([O-])[C@@H](O)/C=C\S
O -1.5634 1.0959 -0.9798
C -0.3082 -1.6907 0.6181
C 0.6093 0.4430 -0.3465
H 1.6491 1.7969 0.4996
S -1.2016 -2.2839 -0.7602
H -0.3394 -2.3784 1.4525
C 0.3783 -0.5501 0.7465
O -0.4495 2.4298 0.3234
O 1.7762 1.1601 -0.2138
H 0.8549 -0.3236 1.6910
N -0.5715 1.4214 -0.3490
H 0.5873 -0.0177 -1.3312
H -1.4215 -1.1027 -1.3505

Frequencies (harmonic, cm-1): 57, 97, 147, 193, 252, 328, 351, 380, 440, 512, 573, 674, 714, 741, 808, 894, 954, 980, 1082, 1171, 1226, 1290, 1320, 1387, 1406, 1434, 1620, 1652, 2696, 3122, 3178, 3195, 3774
Zero-point energy: 55.2 kcal/mol
Entropy at 298.15 K (vibrations below 60 cm^-1 counted as 60): 382.4 J/(mol K)
Rotational constants (GHz): 2.928, 1.141, 0.934